Conformers (computed, isolated molecules, atoms numbered as in the SMILES, hydrogens last, ±0.4 kJ/mol)

C[C@H]1CNCN[C@@]1(CC/C(=N\O)C1(F)CNCNC1)[Si](C)(C)C

| conformer | shape | ΔE (kJ/mol) |
| --- | --- | --- |
| 1 | N6-C7-C8-C9 -58°; C7-C8-C9-C10 170°; C8-C9-C10-N11 -79°; C10-N11-O12-H38 -177°; C9-C10-C13-F14 -43° | 0.0 |
| 2 | N6-C7-C8-C9 -59°; C7-C8-C9-C10 170°; C8-C9-C10-N11 79°; C10-N11-O12-H38 177°; C9-C10-C13-F14 53° | 0.3 |
| 3 | N6-C7-C8-C9 59°; C7-C8-C9-C10 -171°; C8-C9-C10-N11 -79°; C10-N11-O12-H38 -179°; C9-C10-C13-F14 55° | 2.7 |
| 4 | N6-C7-C8-C9 -161°; C7-C8-C9-C10 179°; C8-C9-C10-N11 83°; C10-N11-O12-H38 177°; C9-C10-C13-F14 -122°; C1 on C2 equatorial; C8 on C7 equatorial; Si20 on C7 axial; C10 on C13 equatorial; F14 on C13 axial | 9.4 |
| 5 | N6-C7-C8-C9 168°; C7-C8-C9-C10 173°; C8-C9-C10-N11 78°; C10-N11-O12-H38 179°; C9-C10-C13-F14 171° | 12.6 |

C[C@H]1CNCNC[C@H](OC(F)(F)F)C1

| conformer | shape | ΔE (kJ/mol) |
| --- | --- | --- |
| 1 | C7-C8-O9-C10 60°; C8-O9-C10-F11 41° | 0.0 |
| 2 | C7-C8-O9-C10 136°; C8-O9-C10-F11 58° | 3.4 |
| 3 | C7-C8-O9-C10 123°; C8-O9-C10-F11 179° | 5.6 |
| 4 | C7-C8-O9-C10 124°; C8-O9-C10-F11 58° | 7.0 |
| 5 | C7-C8-O9-C10 124°; C8-O9-C10-F11 179° | 9.9 |

C[C@H]1CNCNC[C@@H](OC(F)(F)F)C1

| conformer | shape | ΔE (kJ/mol) |
| --- | --- | --- |
| 1 | C7-C8-O9-C10 -136°; C8-O9-C10-F11 -176° | 0.0 |
| 2 | C7-C8-O9-C10 -138°; C8-O9-C10-F11 -176° | 6.8 |
| 3 | C7-C8-O9-C10 -167°; C8-O9-C10-F11 -83° | 9.9 |
| 4 | C7-C8-O9-C10 86°; C8-O9-C10-F11 -44° | 16.3 |

C[C@H]1CNCO[C@H]1C(C)(C)C

| conformer | shape | ΔE (kJ/mol) |
| --- | --- | --- |
| 1 | O6-C7-C8-C9 172°; C1 on C2 axial; C8 on C7 equatorial | 0.0 |
| 2 | O6-C7-C8-C9 172°; C1 on C2 axial; C8 on C7 equatorial | 13.3 |
| 3 | O6-C7-C8-C9 177° | 25.6 |
| 4 | O6-C7-C8-C9 50° | 29.2 |